Bond strengths, calculated (gas phase, 298.15 K, some bonds left out, ±2 kJ/mol)

COC(=O)c1ccc(C#N)o1

bond: radicals formed | bond dissociation enthalpy (kJ/mol)
- C-C: COC(=O)c1cc[c]o1 + [C]#N | 574.0
- C-H: COC(=O)c1[c]cc(C#N)o1 + [H] | 509.6
- C-H: COC(=O)c1c[c]c(C#N)o1 + [H] | 507.7
- C-C: CO[C]=O + N#Cc1cc[c]o1 | 473.2
- C-O: C[O] + N#Cc1ccc([C]=O)o1 | 422.8
- C-H: [CH2]OC(=O)c1ccc(C#N)o1 + [H] | 417.2
- C-O: [CH3] + N#Cc1ccc(C([O])=O)o1 | 378.2

CNC=Cc1nc(O)[nH]c1C

- C-C: [CH]=CNC + Cc1[c]nc(O)[nH]1 | 533.0
- C-O: CNC=Cc1n[c][nH]c1C + [OH] | 495.9
- C-H: CN[C]=Cc1nc(O)[nH]c1C + [H] | 452.0
- C-H: CNC=[C]c1nc(O)[nH]c1C + [H] | 451.1
- C-N: C[NH] + [CH]=Cc1nc(O)[nH]c1C | 430.4
- C-C: CNC=Cc1[c][nH]c(O)n1 + [CH3] | 411.7
- C-H: [CH2]NC=Cc1nc(O)[nH]c1C + [H] | 372.3
- C-H: [CH2]c1[nH]c(O)nc1C=CNC + [H] | 344.4
- N-H: C[N]C=Cc1nc(O)[nH]c1C + [H] | 333.4
- N-H: CNC=CC1=C(C)[N]C(O)=N1 + [H] | 296.4
- O-H: CNC=Cc1nc([O])[nH]c1C + [H] | 280.2
- C-N: [CH3] + Cc1[nH]c(O)nc1C=C[NH] | 269.4

C=C(C)C=CCC=O

- C-C: C=[C]C + [CH]=CCC=O | 476.0
- C-H: [CH]=C(C)C=CCC=O + [H] | 470.6
- C-H: C=C(C)C=[C]CC=O + [H] | 456.4
- C-H: C=C(C)[C]=CCC=O + [H] | 433.8
- C-C: [CH]=CC(=C)C + [CH2]C=O | 392.2
- C-C: C=[C]C=CCC=O + [CH3] | 388.9
- C-H: [CH2]C(=C)C=CCC=O + [H] | 380.6
- C-H: C=C(C)C=CC[C]=O + [H] | 371.6
- C-H: C=C(C)C=C[CH]C=O + [H] | 316.7
- C-C: [CH2]C=CC(=C)C + [CH]=O | 267.4

CC(=O)NC=CC=CCC(=O)O

- C-C: [CH]=CNC(C)=O + [CH]=CCC(=O)O | 497.1
- C-H: CC(=O)N[C]=CC=CCC(=O)O + [H] | 469.0
- C-N: CC([NH])=O + [CH]=CC=CCC(=O)O | 467.5
- C-H: CC(=O)NC=CC=[C]CC(=O)O + [H] | 467.3
- O-H: CC(=O)NC=CC=CCC([O])=O + [H] | 459.5
- C-O: CC(=O)NC=CC=CC[C]=O + [OH] | 458.1
- C-H: CC(=O)NC=[C]C=CCC(=O)O + [H] | 441.7
- C-H: CC(=O)NC=C[C]=CCC(=O)O + [H] | 418.4
- C-H: [CH2]C(=O)NC=CC=CCC(=O)O + [H] | 411.0
- C-C: [CH]=CC=CNC(C)=O + [CH2]C(=O)O | 410.7
- C-C: [CH3] + O=[C]NC=CC=CCC(=O)O | 376.1
- N-H: CC(=O)[N]C=CC=CCC(=O)O + [H] | 370.8
- C-N: C[C]=O + [NH]C=CC=CCC(=O)O | 320.0
- C-H: CC(=O)NC=CC=C[CH]C(=O)O + [H] | 315.3
- C-C: [CH2]C=CC=CNC(C)=O + O=[C]O | 301.4

Cc1cc(CO)nc(C(C)C)n1

- C-H: Cc1[c]c(CO)nc(C(C)C)n1 + [H] | 478.2
- O-H: Cc1cc(C[O])nc(C(C)C)n1 + [H] | 446.2
- C-H: [CH2]C(C)c1nc(C)cc(CO)n1 + [H] | 428.4
- C-C: Cc1cc(CO)n[c]n1 + C[CH]C | 421.4
- C-C: [CH3] + CC(C)c1n[c]cc(CO)n1 | 421.2
- C-C: Cc1c[c]nc(C(C)C)n1 + [CH2]O | 406.5
- C-H: [CH2]c1cc(CO)nc(C(C)C)n1 + [H] | 386.3
- C-H: C[C](C)c1nc(C)cc(CO)n1 + [H] | 359.7
- C-H: Cc1cc([CH]O)nc(C(C)C)n1 + [H] | 333.1
- C-C: C[CH]c1nc(C)cc(CO)n1 + [CH3] | 325.9

COc1ccc(Br)o1

- C-H: COc1[c]cc(Br)o1 + [H] | 505.6
- C-H: COc1c[c]c(Br)o1 + [H] | 505.0
- C-O: C[O] + Brc1cc[c]o1 | 456.9
- C-H: [CH2]Oc1ccc(Br)o1 + [H] | 415.1
- C-Br: COc1cc[c]o1 + [Br] | 361.9
- C-O: [CH3] + [O]c1ccc(Br)o1 | 183.8

CN(C)c1cccc(Cc2ccccc2)n1

- C-H: CN(C)c1cc[c]c(Cc2ccccc2)n1 + [H] | 477.9
- C-H: CN(C)c1cccc(Cc2[c]cccc2)n1 + [H] | 472.3
- C-H: CN(C)c1cccc(Cc2cc[c]cc2)n1 + [H] | 471.6
- C-H: CN(C)c1cccc(Cc2c[c]ccc2)n1 + [H] | 469.6
- C-H: CN(C)c1c[c]cc(Cc2ccccc2)n1 + [H] | 467.1
- C-H: CN(C)c1[c]ccc(Cc2ccccc2)n1 + [H] | 466.6
- C-N: C[N]C + [c]1cccc(Cc2ccccc2)n1 | 401.9
- C-C: [CH2]c1cccc(N(C)C)n1 + [c]1ccccc1 | 384.5
- C-H: [CH2]N(C)c1cccc(Cc2ccccc2)n1 + [H] | 378.8
- C-C: CN(C)c1ccc[c]n1 + [CH2]c1ccccc1 | 363.1
- C-H: CN(C)c1cccc([CH]c2ccccc2)n1 + [H] | 340.9
- C-N: [CH3] + C[N]c1cccc(Cc2ccccc2)n1 | 307.8

COCC(=O)CCO

- O-H: COCC(=O)CC[O] + [H] | 451.2
- C-H: [CH2]OCC(=O)CCO + [H] | 405.8
- C-O: [CH2]CC(=O)COC + [OH] | 401.9
- C-H: COCC(=O)C[CH]O + [H] | 397.1
- C-H: COCC(=O)[CH]CO + [H] | 389.4
- C-C: COC[C]=O + [CH2]CO | 361.5
- C-O: [CH3] + [O]CC(=O)CCO | 349.9
- C-H: CO[CH]C(=O)CCO + [H] | 349.8
- C-C: [CH2]C(=O)COC + [CH2]O | 344.9
- C-C: [CH2]OC + O=[C]CCO | 335.4
- C-O: C[O] + [CH2]C(=O)CCO | 327.4